## Geometry (calculated, gas phase, Å, at the energy minimum)

### N#C[C@@](O)(C[N+](=O)[O-])C1CCC1, C7H10N2O3

Rotational constants (GHz): 1.782, 0.596, 0.581

22
N#C[C@@](O)(C[N+](=O)[O-])C1CCC1 C7H10N2O3
C 1.398 -0.443 -1.136
H -0.737 1.416 2.432
H -1.822 0.055 -0.880
O 2.264 -2.004 -2.615
H -3.163 1.369 0.742
H -1.984 2.691 0.669
H -1.217 1.623 -1.459
H 0.710 -0.302 -1.963
N -0.925 -2.596 0.232
C -1.368 1.000 -0.581
H 2.162 -1.270 1.158
C 0.678 -0.497 0.211
C -2.110 1.611 0.630
H 0.533 1.611 0.322
O 1.570 -0.519 1.294
C -1.109 0.889 1.559
N 2.166 -1.690 -1.446
H -1.482 -0.089 1.861
C -0.158 0.767 0.351
O 2.671 -2.296 -0.507
H 2.134 0.359 -1.110
C -0.212 -1.686 0.235

### CSC[C@@H](N=O)c1ccc(C)cc1, C10H13NOS

Rotational constants (GHz): 0.934, 0.502, 0.378

26
CSC[C@@H](N=O)c1ccc(C)cc1 C10H13NOS
C -0.430 -0.249 -1.187
C -1.189 1.770 1.633
H 2.576 2.211 -2.381
H -3.193 -1.329 1.701
H -1.407 -0.294 -1.650
H 0.395 0.994 -2.720
H 3.716 1.633 -1.163
H -0.920 -2.280 1.518
H 1.254 -1.380 1.518
O -2.096 -3.681 0.093
C -2.398 -0.725 1.261
C 2.960 1.323 -1.883
H -0.275 1.522 1.102
C -0.201 -0.922 0.015
C 2.079 -0.125 -0.017
C 1.856 0.556 -1.212
H -1.942 2.129 0.935
H -0.984 2.552 2.361
H -2.833 -0.130 0.458
N -1.991 -2.540 -0.283
H 3.452 0.708 -2.637
C 1.066 -0.863 0.586
C 0.588 0.477 -1.789
C -1.308 -1.653 0.715
S -1.829 0.372 2.576
H 3.055 -0.078 0.449

### CP(C)[C@@H](Nc1ncnc2c[nH]cc12)[C@@H]1CC[C@H]2[C@@H]1CC[C@H]2C#N, C18H24N5P

Rotational constants (GHz): 0.272, 0.190, 0.138

48
CP(C)[C@@H](Nc1ncnc2c[nH]cc12)[C@@H]1CC[C@H]2[C@@H]1CC[C@H]2C#N C18H24N5P
H -1.876 0.367 -0.483
N -0.702 -0.920 -2.261
H 1.508 0.636 -3.442
C 1.000 1.363 1.873
N -0.885 -0.503 4.932
C -1.315 -1.865 -3.042
C 0.208 2.139 2.919
H 0.694 2.820 0.375
H 1.198 3.080 -2.612
C -1.972 0.694 2.875
H -1.838 2.855 2.802
H -1.068 -0.774 1.556
H -0.009 1.187 -1.484
N -1.289 -3.165 -2.940
C 2.405 0.446 -2.853
C 2.090 3.073 -1.983
N 0.636 -0.445 -0.431
N 0.510 -4.814 -0.361
H -2.819 -0.923 1.664
C 0.151 -2.739 -0.991
C -0.538 -3.613 -1.885
H 2.947 3.371 -2.588
H 0.364 1.785 3.936
H 2.466 -0.621 -2.641
H -1.898 -1.453 -3.856
P 2.417 1.403 -1.287
C -1.998 -0.210 1.630
C -1.245 2.012 2.452
C 0.028 -1.340 -1.248
H 0.844 -5.604 0.160
C -1.382 0.031 4.034
C 0.337 1.803 0.564
C 0.796 -3.521 -0.046
H 0.499 3.191 2.884
C 0.699 0.985 -0.679
H 1.410 -3.279 0.804
H 0.864 0.291 2.044
H 2.069 1.571 1.894
H -0.617 -5.854 -1.855
H 1.977 3.808 -1.188
C -2.104 0.794 0.492
C -0.292 -4.908 -1.466
H -3.128 1.174 0.446
H -3.001 0.944 3.140
H 3.286 0.723 -3.432
H 1.290 -0.822 0.233
H -1.538 2.876 0.448
C -1.179 1.948 0.894

### COC/C=C/C=C\C=C\CC#N, C10H13NO

Rotational constants (GHz): 1.461, 0.327, 0.283

25
COC/C=C/C=C\C=C\CC#N C10H13NO
H -3.165 -0.026 -3.955
O -1.701 1.322 -3.629
H -1.206 2.225 1.153
H 1.666 -3.139 3.557
C 1.228 -1.103 3.049
C -0.520 1.553 -2.884
H 3.058 -2.082 3.585
H -1.598 -0.744 -3.518
H -1.453 2.655 -1.219
C -0.559 1.377 0.962
H 0.355 0.254 -0.677
C 2.137 -2.301 3.042
H 0.925 -0.763 4.033
H -2.601 0.026 -2.270
C -0.084 0.691 2.023
H 1.106 -0.818 0.984
C -0.289 1.091 -0.434
C 2.496 -2.738 1.694
C -0.796 1.820 -1.439
C -2.292 0.078 -3.317
H 0.166 0.703 -2.983
N 2.763 -3.062 0.617
C 0.792 -0.462 1.958
H -0.373 1.019 3.014
H -0.054 2.424 -3.347

### C=C(C(=O)O)c1ccc(N)c2c1[C@@H](B(O)O)CCCC2, C14H18BNO4

Rotational constants (GHz): 0.450, 0.311, 0.244

38
C=C(C(=O)O)c1ccc(N)c2c1[C@@H](B(O)O)CCCC2 C14H18BNO4
C 0.054 -1.261 1.001
O -1.735 -0.318 3.043
H 0.582 2.375 -0.724
C 1.251 -1.841 1.424
H -1.029 -3.514 -0.005
H -3.483 -1.614 3.579
H 4.525 -0.254 0.032
C -1.304 0.616 -1.831
H 3.391 -1.760 1.402
H -1.928 3.821 0.258
O -3.061 -2.099 2.858
H -1.189 1.322 2.276
C -0.047 0.250 -2.618
H 3.795 0.868 -0.944
H -0.314 0.147 -3.672
O -1.770 3.061 -0.308
C -1.211 -1.945 1.376
O -1.333 2.142 1.786
C -1.608 -3.086 0.800
C 2.471 -1.295 1.073
H 1.218 -2.736 2.030
H 0.840 2.167 -3.061
H 1.990 0.846 -2.934
C 1.084 1.268 -2.491
C 2.522 -0.148 0.279
C 0.089 -0.093 0.226
N 3.766 0.401 -0.054
H -2.503 -3.598 1.122
B -1.422 1.972 0.444
C -1.180 0.570 -0.276
C -2.001 -1.361 2.489
H 0.310 -0.730 -2.294
H 2.291 2.208 -0.947
C 1.350 1.666 -1.031
H -2.011 -0.047 0.080
H -2.093 -0.076 -2.129
H -1.636 1.610 -2.134
C 1.330 0.466 -0.126

### CNc1cc2ncccc2cn1, C9H9N3

Rotational constants (GHz): 2.408, 0.641, 0.509

21
CNc1cc2ncccc2cn1 C9H9N3
C 0.597 -1.242 -0.640
C 0.858 0.099 -0.274
N -1.684 -1.035 0.102
H -2.061 2.970 0.873
N -2.513 0.929 0.933
C 2.864 -1.425 -1.368
C -1.427 0.263 0.442
C -2.389 2.210 1.583
H -3.274 0.328 1.192
H -3.362 2.503 1.963
H 3.697 -1.964 -1.792
H 0.006 1.878 0.569
N 2.085 0.674 -0.445
C 3.027 -0.077 -0.971
C -0.708 -1.738 -0.412
H 3.993 0.398 -1.098
C 1.637 -2.010 -1.199
H -1.678 2.187 2.414
C -0.187 0.856 0.284
H 1.455 -3.038 -1.483
H -0.935 -2.767 -0.671